# Effects of one substituent (calculated, gas phase, 298.15 K, ±0.4 kcal/mol)

## Bond dissociation enthalpy

substituent,molecule,product,bond dissociation enthalpy (kcal/mol)
mercapto,CN(C)COC(=N)CS,CN(C)CO[C]=N + [CH2]S,86.4
benzyl,CN(C)COC(=N)CCc1ccccc1,CN(C)CO[C]=N + [CH2]Cc1ccccc1,93.9
allyl,C=CCCC(=N)OCN(C)C,[CH2]CC=C + CN(C)CO[C]=N,93.2
dimethylphosphino,CN(C)COC(=N)CP(C)C,CN(C)CO[C]=N + [CH2]P(C)C,89.0
dimethylamino,CN(C)COC(=N)CN(C)C,CN(C)CO[C]=N + [CH2]N(C)C,85.3
difluoromethyl,CN(C)COC(=N)CC(F)F,CN(C)CO[C]=N + [CH2]C(F)F,93.9
bromo,CN(C)COC(=N)CBr,CN(C)CO[C]=N + [CH2]Br,91.0
2-furyl,CN(C)COC(=N)Cc1ccco1,CN(C)CO[C]=N + [CH2]c1ccco1,77.5

## Proton affinity

substituent,molecule,product,proton affinity (kcal/mol)
fluoro,O=C(CF)SCCl,O=C(CF)[SH+]CCl,177.2
difluoromethyl,O=C(CC(F)F)SCCl,O=C(CC(F)F)[SH+]CCl,177.6
carboxy,O=C(O)CC(=O)SCCl,O=C(O)CC(=O)[SH+]CCl,185.3
H,CC(=O)SCCl,CC(=O)[SH+]CCl,181.3
4-fluorophenyl,O=C(Cc1ccc(F)cc1)SCCl,O=C(Cc1ccc(F)cc1)[SH+]CCl,187.0
acetyl,CC(=O)CC(=O)SCCl,CC(=O)CC(=O)[SH+]CCl,184.7
allyl,C=CCCC(=O)SCCl,C=CCCC(=O)[SH+]CCl,185.1
trimethylsilyl,C[Si](C)(C)CC(=O)SCCl,C[Si](C)(C)CC(=O)[SH+]CCl,190.6

substituent,molecule,product,proton affinity (kcal/mol)
hydroxymethyl,C=CCPCO,C=CC[PH2+]CO,215.0
formyl,C=CCPC=O,C=CC[PH2+]C=O,199.5
4-pyridyl,C=CCPc1ccncc1,C=CC[PH2+]c1ccncc1,212.7
isopropyl,C=CCPC(C)C,C=CC[PH2+]C(C)C,221.6
methyl,C=CCPC,C=CC[PH2+]C,218.3
H,C=CCP,C=CC[PH3+],205.4